**Conformers (computed, isolated molecules, atoms numbered as in the SMILES, hydrogens last, from a machine-learned potential, ±0.4 kJ/mol)**

CP(C)OCc1ccc(N)c(Cl)c1/C=C/n1ncnn1:

conformer: shape | energy above the lowest (kJ/mol)
1: C1-P2-O4-C5 -157°; P2-O4-C5-C6 -68°; O4-C5-C6-C7 100°; C8-C9-N10-H31 -161°; C11-C13-C14-C15 -145° | 0.00
2: C1-P2-O4-C5 168°; P2-O4-C5-C6 -163°; O4-C5-C6-C7 95°; C8-C9-N10-H31 -26°; C11-C13-C14-C15 -138° | 2.77
3: C1-P2-O4-C5 109°; P2-O4-C5-C6 -179°; O4-C5-C6-C7 96°; C8-C9-N10-H31 -161°; C11-C13-C14-C15 -137° | 4.30
4: C1-P2-O4-C5 -158°; P2-O4-C5-C6 -68°; O4-C5-C6-C7 110°; C8-C9-N10-H31 -160°; C11-C13-C14-C15 44° | 10.62
5: C1-P2-O4-C5 -146°; P2-O4-C5-C6 162°; O4-C5-C6-C7 110°; C8-C9-N10-H31 160°; C11-C13-C14-C15 44° | 12.26

CP(C)OCc1ccc(N)c(Cl)c1/C=C\n1ncnn1:

1: C1-P2-O4-C5 102°; P2-O4-C5-C6 -70°; O4-C5-C6-C7 107°; C8-C9-N10-H31 160°; C11-C13-C14-C15 63° | 0.00
2: C1-P2-O4-C5 153°; P2-O4-C5-C6 92°; O4-C5-C6-C7 -88°; C8-C9-N10-H31 27°; C11-C13-C14-C15 111° | 1.54
3: C1-P2-O4-C5 102°; P2-O4-C5-C6 -70°; O4-C5-C6-C7 109°; C8-C9-N10-H31 -161°; C11-C13-C14-C15 59° | 2.01
4: C1-P2-O4-C5 155°; P2-O4-C5-C6 72°; O4-C5-C6-C7 62°; C8-C9-N10-H31 27°; C11-C13-C14-C15 -74° | 2.68
5: C1-P2-O4-C5 164°; P2-O4-C5-C6 177°; O4-C5-C6-C7 114°; C8-C9-N10-H31 -26°; C11-C13-C14-C15 106° | 8.11

CP(C)O/N=C(\CCO)c1nnno1:

1: C1-P2-O4-N5 82°; P2-O4-N5-C6 179°; N5-C6-C7-C8 87°; C6-C7-C8-O9 53°; C7-C8-O9-H25 50° | 0.00
2: C1-P2-O4-N5 -51°; P2-O4-N5-C6 -178°; N5-C6-C7-C8 -87°; C6-C7-C8-O9 -179°; C7-C8-O9-H25 71° | 1.52
3: C1-P2-O4-N5 -51°; P2-O4-N5-C6 180°; N5-C6-C7-C8 84°; C6-C7-C8-O9 -180°; C7-C8-O9-H25 -179° | 2.46
4: C1-P2-O4-N5 177°; P2-O4-N5-C6 -180°; N5-C6-C7-C8 77°; C6-C7-C8-O9 58°; C7-C8-O9-H25 -174° | 6.02
5: C1-P2-O4-N5 84°; P2-O4-N5-C6 179°; N5-C6-C7-C8 86°; C6-C7-C8-O9 -178°; C7-C8-O9-H25 -174° | 6.83

CP(C)O/N=C/[C@@H]1C[C@@]2([N+](=O)[O-])CCC[C@@H]12:

1: C1-P2-O4-N5 50°; P2-O4-N5-C6 -173°; N5-C6-C7-C8 2°; C8-C9-N10-O11 -152° | 0.00
2: C1-P2-O4-N5 50°; P2-O4-N5-C6 177°; N5-C6-C7-C8 -133°; C8-C9-N10-O11 31° | 0.65
3: C1-P2-O4-N5 52°; P2-O4-N5-C6 177°; N5-C6-C7-C8 107°; C8-C9-N10-O11 30° | 0.75
4: C1-P2-O4-N5 -85°; P2-O4-N5-C6 -178°; N5-C6-C7-C8 -130°; C8-C9-N10-O11 28° | 5.21
5: C1-P2-O4-N5 -84°; P2-O4-N5-C6 178°; N5-C6-C7-C8 109°; C8-C9-N10-O11 27° | 5.70

CP(C)O/N=C/[C@@H]1C[C@@]2([N+](=O)[O-])CCC[C@H]12:

1: C1-P2-O4-N5 51°; P2-O4-N5-C6 -171°; N5-C6-C7-C8 -17°; C8-C9-N10-O11 -115° | 0.00
2: C1-P2-O4-N5 -86°; P2-O4-N5-C6 170°; N5-C6-C7-C8 114°; C8-C9-N10-O11 14° | 0.87
3: C1-P2-O4-N5 -176°; P2-O4-N5-C6 -171°; N5-C6-C7-C8 -18°; C8-C9-N10-O11 65° | 3.88

CP(C)O/N=C/[C@@H]1C[C@]2([N+](=O)[O-])CCC[C@@H]12:

1: C1-P2-O4-N5 -52°; P2-O4-N5-C6 177°; N5-C6-C7-C8 -1°; C8-C9-N10-O11 85° | 0.00
2: C1-P2-O4-N5 -51°; P2-O4-N5-C6 -179°; N5-C6-C7-C8 105°; C8-C9-N10-O11 87° | 0.22
3: C1-P2-O4-N5 175°; P2-O4-N5-C6 -179°; N5-C6-C7-C8 2°; C8-C9-N10-O11 -92° | 4.08
4: C1-P2-O4-N5 84°; P2-O4-N5-C6 178°; N5-C6-C7-C8 101°; C8-C9-N10-O11 85° | 4.57
5: C1-P2-O4-N5 -175°; P2-O4-N5-C6 175°; N5-C6-C7-C8 -1°; C8-C9-N10-O11 86° | 5.09